Reaction enthalpies from bond strengths (calculated, isolated molecules, 298.15 K, bond dissociation enthalpies in kJ/mol, from a machine-learned potential, ±2 kJ/mol):

O=C(CCO)N=CBr + hydrogen ([H][H]) -> C=NC(=O)CCO + hydrogen bromide (Br): ΔH -40 kJ/mol
  broken: C-Br in O=C(CCO)N=CBr 301, H-H in hydrogen ([H][H]) 435
  formed: C-H in C=NC(=O)CCO 411, Br-H in hydrogen bromide (Br) 365

CC(=O)C1COC(N(C)C)C1 + methane (C) -> trimethylamine (CN(C)C) + CC(=O)C1CCOC1: ΔH 47 kJ/mol
  broken: N-C in CC(=O)C1COC(N(C)C)C1 333, C-H in methane (C) 438
  formed: N-C in trimethylamine (CN(C)C) 330, C-H in CC(=O)C1CCOC1 394